**Electron affinities of radicals (calculated, gas phase, 298.15 K, ±0.6 kcal/mol)**

{"radical": "C=CC(=O)OCc1ccc([NH])cc1", "anion": "C=CC(=O)OCc1ccc([NH-])cc1", "electron_affinity_kcal_per_mol": 44.7}